Computed positions (Å) and forces (eV/Å, ±0.009), a distorted molecule. Atoms in the order of the SMILES, hydrogens last

CP(C)c1nccc(C#N)n1

Energy above the relaxed shape: 1.34 eV

C1: at (-1.59, -2.18, 0.62); force (-0.03, -0.13, -0.08)
P2: at (-1.10, -1.30, -0.91); force (-0.76, -0.58, 0.14)
C3: at (0.47, -2.14, -1.31); force (0.00, -0.09, -0.03)
C4: at (-0.43, 0.24, -0.17); force (-3.36, -3.49, 0.34)
N5: at (-1.12, 0.78, 0.85); force (0.07, 1.62, 1.18)
C6: at (-0.67, 1.93, 1.33); force (-1.09, -1.24, 0.04)
C7: at (0.45, 2.57, 0.82); force (1.05, -0.57, -1.40)
C8: at (1.07, 1.94, -0.25); force (-0.47, -2.18, -1.31)
C9: at (2.24, 2.52, -0.86); force (-0.67, -0.53, 0.22)
N10: at (3.17, 3.03, -1.32); force (0.15, 0.06, -0.08)
N11: at (0.56, 0.55, -0.85); force (5.11, 7.23, 0.90)
H12: at (-2.43, -1.66, 1.08); force (0.00, 0.00, 0.00)
H13: at (-1.90, -3.18, 0.35); force (-0.01, -0.01, 0.07)
H14: at (-0.77, -2.23, 1.34); force (0.02, -0.02, 0.03)
H15: at (0.24, -3.15, -1.66); force (-0.02, -0.02, 0.02)
H16: at (1.14, -2.20, -0.45); force (0.00, 0.01, 0.00)
H17: at (0.98, -1.61, -2.11); force (-0.03, -0.06, 0.02)
H18: at (-1.22, 2.36, 2.16); force (-0.01, -0.01, 0.00)
H19: at (0.82, 3.51, 1.22); force (0.06, 0.00, -0.06)

Bond to hydrogen, length, relaxed length, force on H away from its neighbour:
C1–H12 1.09 1.09 0.00
C1–H13 1.08 1.08 -0.01
C1–H14 1.09 1.09 0.04
C3–H15 1.09 1.09 0.02
C3–H16 1.09 1.09 0.00
C3–H17 1.09 1.09 -0.06
C6–H18 1.08 1.08 0.00
C7–H19 1.09 1.09 0.00